Electron affinities of radicals, calculated (gas phase, 298.15 K, ±0.02 eV)

radical                            anion                               electron affinity (eV)
[CH2]C(=O)Nc1cccc(OC)n1            [CH2-]C(=O)Nc1cccc(OC)n1            2.040
[CH2]S(=O)(=O)c1cccc(OC)n1         [CH2-]S(=O)(=O)c1cccc(OC)n1         2.418
[CH2]S(=O)(=O)c1cccc(-c2ccccc2)n1  [CH2-]S(=O)(=O)c1cccc(-c2ccccc2)n1  2.438
COc1cccc([N]C(C)=O)n1              COc1cccc([N-]C(C)=O)n1              2.736
[CH2]S(=O)(=O)c1cccc(C#N)n1        [CH2-]S(=O)(=O)c1cccc(C#N)n1        2.778
[CH2]S(=O)(=O)c1cccc(C(=O)O)n1     [CH2-]S(=O)(=O)c1cccc(C(=O)O)n1     2.928
CS(=O)(=O)c1cccc(C([O])=O)n1       CS(=O)(=O)c1cccc(C(=O)[O-])n1       4.080